## Deprotonation enthalpies of CCC1C(Oc2ccccc2F)CCCC1C(=O)O, computed (gas phase, 298.15 K, ±3 kJ/mol)

ion formed                       atom  deprotonation enthalpy (kJ/mol)
CCC1C(Oc2ccccc2F)CCCC1C(=O)[O-]  O     1406
CCC1[C-](C(=O)O)CCCC1Oc1ccccc1F  C     1526